Enthalpies of isomers of C11H19NOS, calculated (gas phase, 298.15 K, from a machine-learned potential, ±0.2 kcal/mol)

isomer: enthalpy above the lowest of these (kcal/mol)
CC[C@H]1[C@H]2N[C@H](C)S[C@H]2C[C@@H]1C(C)=O: 0.0
CC[C@H]1[C@H]2N[C@@H](C)S[C@H]2C[C@@H]1C(C)=O: 0.0
CC[C@H]1[C@@H]2N[C@H](C)S[C@H]2C[C@H]1C(C)=O: 10.1
CC[C@H]1[C@H]2N[C@H](C)S[C@@H]2C[C@H]1C(C)=O: 12.5